# Acidities (computed, isolated molecules, 298.15 K, from a machine-learned potential, ±0.02 eV)

## CC(=O)NCC=CBr

| ion formed | atom | deprotonation enthalpy (eV) |
| --- | --- | --- |
| CC(=O)[N-]CC=CBr | N | 15.256 |
| [CH2-]C(=O)NCC=CBr | C | 16.095 |

## CNC1CNCO1

| ion formed | atom | deprotonation enthalpy (eV) |
| --- | --- | --- |
| CNC1C[N-]CO1 | N | 16.441 |

## Nc1ccccc1CO

| ion formed | atom | deprotonation enthalpy (eV) |
| --- | --- | --- |
| [NH-]c1ccccc1CO | N | 15.475 |
| Nc1ccccc1C[O-] | O | 15.740 |

## C=CN(C)CCC#N

| ion formed | atom | deprotonation enthalpy (eV) |
| --- | --- | --- |
| C=CN(C)C[CH-]C#N | C | 15.820 |

## O=C(Nc1ccccc1C(=O)NC1CCCCN1)c1ncno1

| ion formed | atom | deprotonation enthalpy (eV) |
| --- | --- | --- |
| O=C([N-]c1ccccc1C(=O)NC1CCCCN1)c1ncno1 | N | 14.114 |
| O=C(Nc1ccccc1C(=O)[N-]C1CCCCN1)c1ncno1 | N | 14.460 |
| O=C(Nc1ccccc1C(=O)NC1CCCC[N-]1)c1ncno1 | N | 15.922 |

## CC(C)CC(=O)c1cccc(S)c1

| ion formed | atom | deprotonation enthalpy (eV) |
| --- | --- | --- |
| CC(C)CC(=O)c1cccc([S-])c1 | S | 14.452 |
| CC(C)[CH-]C(=O)c1cccc(S)c1 | C | 15.429 |

## O=S1(=O)CCC=C1C1CC1

| ion formed | atom | deprotonation enthalpy (eV) |
| --- | --- | --- |
| O=S1(=O)[CH-]CC=C1C1CC1 | C | 16.150 |